## Conformers (calculated, isolated molecules, atoms numbered as in the SMILES, hydrogens last, from a machine-learned potential, ±0.4 kJ/mol)

### CC(=O)[C@H](C=O)CC(F)(F)F

conformer	shape	ΔE (kJ/mol)
1	C1-C2-C4-C5 -76°; C2-C4-C5-O6 83°; C2-C4-C7-C8 -167°; C4-C7-C8-F9 -58°	0.0
2	C1-C2-C4-C5 -89°; C2-C4-C5-O6 -124°; C2-C4-C7-C8 -83°; C4-C7-C8-F9 55°	2.1
3	C1-C2-C4-C5 92°; C2-C4-C5-O6 -123°; C2-C4-C7-C8 -77°; C4-C7-C8-F9 179°	2.9
4	C1-C2-C4-C5 -53°; C2-C4-C5-O6 -37°; C2-C4-C7-C8 -166°; C4-C7-C8-F9 -60°	6.7

### N=C(CC1CCC1)C1CC1

conformer	shape	ΔE (kJ/mol)
1	N1-C2-C3-C4 -112°; C2-C3-C4-C5 170°; N1-C2-C8-C9 58°	0.0
2	N1-C2-C3-C4 105°; C2-C3-C4-C5 74°; N1-C2-C8-C9 -51°	1.8
3	N1-C2-C3-C4 -84°; C2-C3-C4-C5 -169°; N1-C2-C8-C9 38°	2.4
4	N1-C2-C3-C4 -94°; C2-C3-C4-C5 -48°; N1-C2-C8-C9 33°	4.4
5	N1-C2-C3-C4 -86°; C2-C3-C4-C5 -170°; N1-C2-C8-C9 -29°	7.8

### NCC/C=N\CC(=O)O

conformer	shape	ΔE (kJ/mol)
1	H10-N1-C2-C3 168°; N1-C2-C3-C4 63°; C2-C3-C4-N5 -104°; C4-N5-C6-C7 178°; N5-C6-C7-O8 180°; hydrogen bond O9-H···N5 1.90 Å	0.0
2	H10-N1-C2-C3 175°; N1-C2-C3-C4 -175°; C2-C3-C4-N5 -102°; C4-N5-C6-C7 174°; N5-C6-C7-O8 -178°; hydrogen bond O9-H···N5 1.91 Å	4.7
3	H10-N1-C2-C3 77°; N1-C2-C3-C4 -60°; C2-C3-C4-N5 -98°; C4-N5-C6-C7 177°; N5-C6-C7-O8 -178°; hydrogen bond O9-H···N5 1.90 Å	5.4
4	H10-N1-C2-C3 -56°; N1-C2-C3-C4 -61°; C2-C3-C4-N5 -94°; C4-N5-C6-C7 -180°; N5-C6-C7-O8 -179°; hydrogen bond O9-H···N5 1.91 Å	8.2

### C#CCC(=C)/C=C/c1ccc(F)cc1

conformer	shape	ΔE (kJ/mol)
1	C2-C3-C4-C5 0°; C3-C4-C6-C7 0°; C6-C7-C8-C9 -172°	0.0
2	C2-C3-C4-C5 -113°; C3-C4-C6-C7 -1°; C6-C7-C8-C9 171°	2.0
3	C2-C3-C4-C5 2°; C3-C4-C6-C7 -145°; C6-C7-C8-C9 16°	11.5
4	C2-C3-C4-C5 119°; C3-C4-C6-C7 -146°; C6-C7-C8-C9 -170°	12.0
5	C2-C3-C4-C5 -125°; C3-C4-C6-C7 -149°; C6-C7-C8-C9 -167°	13.5

### C#C[C@H]1CCC[C@H](NC(C)=O)O1

conformer	shape	ΔE (kJ/mol)
1	C6-C7-N8-C9 167°; C7-N8-C9-C10 -18°; C2 on C3 axial; N8 on C7 equatorial	0.0
2	C6-C7-N8-C9 84°; C7-N8-C9-C10 175°; C2 on C3 axial; N8 on C7 equatorial	2.6
3	C6-C7-N8-C9 72°; C7-N8-C9-C10 171°; C2 on C3 equatorial; N8 on C7 axial	12.4
4	C6-C7-N8-C9 28°; C7-N8-C9-C10 173°; C2 on C3 equatorial; N8 on C7 axial	15.6
5	C6-C7-N8-C9 167°; C7-N8-C9-C10 -16°	20.3

### C#C[C@H]1CCC[C@@H](NC(C)=O)O1

conformer	shape	ΔE (kJ/mol)
1	C6-C7-N8-C9 -82°; C7-N8-C9-C10 -176°; C2 on C3 equatorial; N8 on C7 equatorial	0.0
2	C6-C7-N8-C9 -86°; C7-N8-C9-C10 -173°; C2 on C3 equatorial; N8 on C7 equatorial	0.2
3	C6-C7-N8-C9 -169°; C7-N8-C9-C10 17°; C2 on C3 equatorial; N8 on C7 equatorial	1.2
4	C6-C7-N8-C9 52°; C7-N8-C9-C10 170°; C2 on C3 equatorial; N8 on C7 equatorial	11.7